# Bonds broken and formed (computed, gas phase, 298.15 K, bond dissociation enthalpies in kJ/mol, machine-learned potential, ±2 kJ/mol)

O=[N+]([O-])C1CCC(CO)C1 + bromine, BrBr → OCBr + O=[N+]([O-])C1CCC(Br)C1; broken C-C in O=[N+]([O-])C1CCC(CO)C1 354.5, Br-Br in bromine, BrBr 192.5; formed C-Br in OCBr 287.5, C-Br in O=[N+]([O-])C1CCC(Br)C1 290.2; ΔH 547.0 - 577.7 = -30.7 kJ/mol

OC1CCC(Cc2ccccc2)C1 + hydrogen peroxide, OO → benzyl alcohol, OCc1ccccc1 + OC1CCC(O)C1; broken C-C in OC1CCC(Cc2ccccc2)C1 313.2, O-O in hydrogen peroxide, OO 209.5; formed C-O in benzyl alcohol, OCc1ccccc1 340.2, C-O in OC1CCC(O)C1 396.3; ΔH 522.7 - 736.5 = -213.8 kJ/mol